Reaction thermochemistry (calculated, gas phase, 298.15 K, machine-learned potential, ±3 kJ/mol)

| reaction | ΔH (kJ/mol) |
| --- | --- |
| O=Cc1cncc(OC(=O)CCl)c1 + hydrogen chloride, Cl ⇌ CC(=O)Oc1cncc(C=O)c1 + chlorine, ClCl | 92.4 |
| formaldehyde, C=O + CC(=O)Oc1cncc(C)c1 ⇌ CC(=O)Oc1cncc(C=O)c1 + methane, C | -44.9 |
| CC(=O)Oc1cnc(Cl)c(C=O)c1 + hydrogen chloride, Cl ⇌ CC(=O)Oc1cncc(C=O)c1 + chlorine, ClCl | 119.8 |
| CC(=O)Oc1cncc(C=NO)c1 + water, O ⇌ CC(=O)Oc1cncc(C=O)c1 + hydroxylamine, NO | 55.4 |
| COC(O)c1cncc(OC(C)=O)c1 ⇌ CC(=O)Oc1cncc(C=O)c1 + methanol, CO | 39.2 |
| CN=Cc1cncc(OC(C)=O)c1 + water, O ⇌ CC(=O)Oc1cncc(C=O)c1 + methylamine, CN | 26.1 |
| CC(=O)Oc1cc(C=O)cnc1[N+](=O)[O-] + water, O ⇌ CC(=O)Oc1cncc(C=O)c1 + nitric acid, O[N+](=O)[O-] | 99.4 |
| CC(=O)Oc1cncc(C=O)c1Cl + hydrogen chloride, Cl ⇌ CC(=O)Oc1cncc(C=O)c1 + chlorine, ClCl | 108.4 |